A distorted molecule, computed forces (eV/Å, ±0.009) and positions (Å). Atoms in the order of the SMILES, hydrogens last

**O=C(CCF)CB(O)O**

Energy above the relaxed shape: 0.76 eV

atom Fx Fy Fz x y z
O1 -0.05 -0.05 0.18 -1.44 -0.30 0.32
C2 -0.48 -0.84 -0.33 -0.22 -0.28 0.37
C3 0.31 -0.89 -2.82 0.59 -1.51 0.07
C4 1.28 2.30 -0.09 -0.27 -2.63 -0.59
F5 0.12 0.55 -1.00 -0.66 -2.27 -1.85
C6 2.41 1.14 -0.76 0.53 0.93 0.69
B7 -3.71 -4.11 1.22 -0.04 2.30 0.06
O8 2.68 3.20 -0.80 -1.41 2.41 -0.14
O9 2.39 3.80 -1.00 0.77 3.26 -0.17
H10 -1.10 -0.34 1.61 1.38 -1.24 -0.74
H11 0.25 0.17 0.28 1.08 -1.92 0.94
H12 -1.97 -0.57 1.69 -1.15 -2.76 -0.09
H13 1.00 -1.55 0.11 0.28 -3.51 -0.70
H14 -1.57 0.27 0.37 1.64 0.78 0.41
H15 -0.15 0.12 0.54 0.56 1.05 1.76
H16 -1.71 -3.09 0.80 -1.80 1.62 0.10
H17 0.31 -0.12 0.00 0.29 4.05 -0.46